Calculated isomers of C14H14O (isolated molecules, 298.15 K, machine-learned potential, ±0.011 eV)

isomer: relative enthalpy (eV)
- C#CC(=C)CO/C=C/Cc1ccccc1: 0.000
- C#CC(=C)CO/C=C\Cc1ccccc1: 0.002